# Conformers, computed (isolated molecules, atoms numbered as in the SMILES, hydrogens last, machine-learned potential, ±0.4 kJ/mol)

## OCC#Cc1cccs1

conformer  shape              energy above the lowest (kJ/mol)
1          H10-O1-C2-C3 49°   0.0
2          H10-O1-C2-C3 180°  8.5

## FC(F)N1CCCC1

conformer  shape            energy above the lowest (kJ/mol)
1          F1-C2-N4-C5 61°  0.0
2          F1-C2-N4-C5 62°  6.0

## CC(C)(C)c1cnc(C2CC2)cn1

conformer  shape                                 energy above the lowest (kJ/mol)
1          C1-C2-C5-C6 -120°; N7-C8-C9-C10 -35°  0.0
2          C1-C2-C5-C6 121°; N7-C8-C9-C10 145°   8.1
3          C1-C2-C5-C6 60°; N7-C8-C9-C10 145°    12.0